# Geometry and vibrations, calculated (isolated molecules, Å, at the energy minimum)

## NC(=O)C/N=C/CC=O, C5H8N2O2

Harmonic vibrations (cm^-1): 31, 55, 86, 93, 131, 245, 283, 314, 350, 405, 525, 565, 574, 688, 716, 717, 886, 892, 934, 1019, 1038, 1082, 1110, 1142, 1233, 1244, 1331, 1337, 1381, 1411, 1422, 1448, 1471, 1605, 1731, 1774, 1782, 2942, 3025, 3034, 3057, 3090, 3092, 3597, 3743
Zero-point energy: 83.8 kcal/mol
Entropy at 298.15 K (vibrations below 60 cm^-1 counted as 60): 416.1 J/(mol K)
Rotational constants (GHz): 5.452, 0.600, 0.557

17
C5H8N2O2
N -1.4364 1.9375 -1.5978
C -0.4790 2.4982 -0.8268
O -0.0520 3.6251 -0.9829
C 0.0319 1.6195 0.3049
N -0.3333 0.2247 0.1398
C 0.5860 -0.6339 0.2977
C 0.3083 -2.0926 0.1382
C 0.7611 -2.9109 1.3199
O 1.3027 -2.4482 2.2929
H -1.8465 2.4842 -2.3312
H -1.7533 1.0069 -1.3971
H 1.1087 1.7841 0.3920
H -0.4415 1.9926 1.2149
H 1.6078 -0.3470 0.5578
H 0.8257 -2.4871 -0.7432
H -0.7579 -2.2582 -0.0234
H 0.5677 -3.9948 1.2442

## NC(=O)C/N=C\CC=O, C5H8N2O2

Harmonic vibrations (cm^-1): 28, 40, 66, 103, 109, 214, 260, 331, 415, 484, 522, 548, 608, 668, 708, 721, 867, 904, 934, 1001, 1018, 1062, 1096, 1118, 1231, 1252, 1327, 1346, 1398, 1407, 1419, 1434, 1443, 1599, 1710, 1772, 1787, 2944, 3021, 3027, 3052, 3075, 3158, 3590, 3740
Zero-point energy: 83.7 kcal/mol
Entropy at 298.15 K (vibrations below 60 cm^-1 counted as 60): 418.0 J/(mol K)
Rotational constants (GHz): 6.004, 0.596, 0.546

17
C5H8N2O2
N -0.9726 2.9318 0.6354
C -1.3175 1.8064 1.2910
O -2.0662 1.7659 2.2495
C -0.7014 0.5295 0.7445
N 0.1878 0.7641 -0.3802
C 0.7689 -0.2385 -0.9037
C 0.6176 -1.6666 -0.4641
C 1.4465 -2.6434 -1.2576
O 2.2030 -2.3317 -2.1426
H -0.3306 2.8691 -0.1342
H -1.3322 3.8103 0.9573
H -1.5327 -0.1251 0.4702
H -0.1823 0.0522 1.5794
H 1.4320 -0.0572 -1.7427
H -0.4289 -1.9838 -0.5213
H 0.8860 -1.7809 0.5916
H 1.3226 -3.7021 -0.9726

## C=CCC(=O)[C@H]1SN[C@H](N(C)C)[C@]1(C)O[C@H](CN)SC, C13H25N3O2S2

Harmonic vibrations (cm^-1): 30, 37, 46, 54, 83, 84, 94, 103, 122, 134, 138, 153, 169, 173, 189, 206, 211, 225, 235, 241, 260, 270, 288, 291, 310, 325, 356, 363, 377, 397, 411, 418, 460, 502, 506, 532, 576, 591, 678, 708, 736, 757, 785, 795, 799, 824, 857, 892, 908, 915, 930, 941, 959, 969, 986, 988, 1001, 1022, 1054, 1069, 1070, 1081, 1085, 1098, 1114, 1122, 1145, 1154, 1182, 1183, 1197, 1206, 1214, 1240, 1247, 1250, 1318, 1320, 1327, 1333, 1346, 1362, 1371, 1378, 1389, 1416, 1430, 1436, 1437, 1443, 1470, 1472, 1477, 1482, 1486, 1489, 1498, 1501, 1517, 1522, 1537, 1648, 1696, 1762, 2994, 2999, 3001, 3004, 3042, 3049, 3055, 3072, 3075, 3079, 3089, 3093, 3101, 3108, 3114, 3128, 3134, 3140, 3149, 3179, 3182, 3234, 3510, 3530, 3597
Zero-point energy: 239.7 kcal/mol
Entropy at 298.15 K (vibrations below 60 cm^-1 counted as 60): 674.5 J/(mol K)
Rotational constants (GHz): 0.359, 0.269, 0.193

45
C13H25N3O2S2
C -2.6775 4.0529 -1.3850
C -2.9956 3.0329 -0.5905
C -2.0798 2.4898 0.4565
C -1.8465 0.9954 0.3305
O -2.5714 0.2891 -0.3347
C -0.6943 0.4769 1.1749
S -1.2298 0.3579 2.9113
N 0.1025 -0.6338 3.3578
C 0.7707 -1.2396 2.1874
N 2.1600 -0.8503 2.2001
C 3.0718 -1.7870 1.5707
C 2.4862 0.5269 1.8745
C -0.1069 -0.9247 0.9228
C -1.1400 -2.0387 0.7961
O 0.8093 -0.9353 -0.1714
C 0.2958 -0.7024 -1.4621
C 1.1627 -1.4916 -2.4193
N 0.9837 -2.9157 -2.1642
S 0.3603 1.0877 -1.8398
C -0.9465 1.1421 -3.0805
H -1.7170 4.5463 -1.3087
H -3.3692 4.4217 -2.1284
H -3.9573 2.5466 -0.6918
H -1.1196 3.0059 0.4462
H -2.5048 2.6417 1.4567
H 0.1110 1.2055 1.0997
H 0.7964 -0.0765 3.8391
H 0.7694 -2.3252 2.3020
H 4.0838 -1.5737 1.9154
H 2.8178 -2.8016 1.8746
H 3.0593 -1.7330 0.4770
H 1.8424 1.2114 2.4264
H 3.5122 0.7194 2.1873
H 2.4029 0.7490 0.8049
H -0.6115 -2.9770 0.6312
H -1.8423 -1.8714 -0.0114
H -1.7082 -2.1131 1.7222
H -0.7458 -1.0157 -1.5437
H 2.1926 -1.1340 -2.3093
H 0.8429 -1.2736 -3.4381
H 1.4822 -3.4645 -2.8508
H 1.3722 -3.1452 -1.2588
H -1.0614 2.1825 -3.3736
H -1.8818 0.7899 -2.6484
H -0.6809 0.5518 -3.9545